Conformers, calculated (isolated molecules, atoms numbered as in the SMILES, hydrogens last, machine-learned potential, ±0.4 kJ/mol)

**O=C(Cc1ccccc1)Oc1ccccc1**

{"conformer": "1", "shape": "O1-C2-C3-C4 96°; C2-C3-C4-C5 -82°; O1-C2-O10-C11 -6°; C2-O10-C11-C12 121°", "delta_e_kj_per_mol": 0.0}
{"conformer": "2", "shape": "O1-C2-C3-C4 -91°; C2-C3-C4-C5 75°; O1-C2-O10-C11 6°; C2-O10-C11-C12 -110°", "delta_e_kj_per_mol": 0.2}
{"conformer": "3", "shape": "O1-C2-C3-C4 102°; C2-C3-C4-C5 101°; O1-C2-O10-C11 -4°; C2-O10-C11-C12 -52°", "delta_e_kj_per_mol": 0.6}
{"conformer": "4", "shape": "O1-C2-C3-C4 9°; C2-C3-C4-C5 -85°; O1-C2-O10-C11 -1°; C2-O10-C11-C12 125°", "delta_e_kj_per_mol": 3.7}

**O=C(Cc1ccco1)c1ccc(F)cc1**

{"conformer": "1", "shape": "O1-C2-C3-C4 110°; C2-C3-C4-C5 -54°; O1-C2-C9-C10 1°", "delta_e_kj_per_mol": 0.0}
{"conformer": "2", "shape": "O1-C2-C3-C4 111°; C2-C3-C4-C5 -54°; O1-C2-C9-C10 178°", "delta_e_kj_per_mol": 0.0}
{"conformer": "3", "shape": "O1-C2-C3-C4 -119°; C2-C3-C4-C5 -133°; O1-C2-C9-C10 8°", "delta_e_kj_per_mol": 2.3}
{"conformer": "4", "shape": "O1-C2-C3-C4 -118°; C2-C3-C4-C5 -131°; O1-C2-C9-C10 -172°", "delta_e_kj_per_mol": 2.3}

**O=C(Cc1ccco1)c1ccncc1**

{"conformer": "1", "shape": "O1-C2-C3-C4 -112°; C2-C3-C4-C5 55°; O1-C2-C9-C10 -176°", "delta_e_kj_per_mol": 0.0}
{"conformer": "2", "shape": "O1-C2-C3-C4 -118°; C2-C3-C4-C5 -133°; O1-C2-C9-C10 -169°", "delta_e_kj_per_mol": 2.1}
{"conformer": "3", "shape": "O1-C2-C3-C4 -122°; C2-C3-C4-C5 -133°; O1-C2-C9-C10 -167°", "delta_e_kj_per_mol": 2.1}
{"conformer": "4", "shape": "O1-C2-C3-C4 -123°; C2-C3-C4-C5 -138°; O1-C2-C9-C10 7°", "delta_e_kj_per_mol": 2.3}

**O=C(Cc1cccs1)c1ccc(C(F)(F)F)cc1**

{"conformer": "1", "shape": "O1-C2-C3-C4 -104°; C2-C3-C4-C5 41°; O1-C2-C9-C10 177°; C11-C12-C13-F14 -40°", "delta_e_kj_per_mol": 0.0}
{"conformer": "2", "shape": "O1-C2-C3-C4 -107°; C2-C3-C4-C5 40°; O1-C2-C9-C10 -2°; C11-C12-C13-F14 -149°", "delta_e_kj_per_mol": 0.0}
{"conformer": "3", "shape": "O1-C2-C3-C4 -105°; C2-C3-C4-C5 40°; O1-C2-C9-C10 178°; C11-C12-C13-F14 -64°", "delta_e_kj_per_mol": 0.1}
{"conformer": "4", "shape": "O1-C2-C3-C4 107°; C2-C3-C4-C5 131°; O1-C2-C9-C10 0°; C11-C12-C13-F14 53°", "delta_e_kj_per_mol": 1.3}
{"conformer": "5", "shape": "O1-C2-C3-C4 -109°; C2-C3-C4-C5 -131°; O1-C2-C9-C10 -177°; C11-C12-C13-F14 -123°", "delta_e_kj_per_mol": 1.3}

**O=C(Cc1cccs1)c1ccco1**

{"conformer": "1", "shape": "O1-C2-C3-C4 96°; C2-C3-C4-C5 -72°; O1-C2-C9-C10 -5°", "delta_e_kj_per_mol": 0.0}
{"conformer": "2", "shape": "O1-C2-C3-C4 100°; C2-C3-C4-C5 -53°; O1-C2-C9-C10 -5°", "delta_e_kj_per_mol": 0.0}
{"conformer": "3", "shape": "O1-C2-C3-C4 -98°; C2-C3-C4-C5 -98°; O1-C2-C9-C10 5°", "delta_e_kj_per_mol": 0.1}
{"conformer": "4", "shape": "O1-C2-C3-C4 -2°; C2-C3-C4-C5 -99°; O1-C2-C9-C10 1°", "delta_e_kj_per_mol": 3.1}
{"conformer": "5", "shape": "O1-C2-C3-C4 -102°; C2-C3-C4-C5 47°; O1-C2-C9-C10 179°", "delta_e_kj_per_mol": 3.8}

**O=C(Cc1cccs1)c1cccs1**

{"conformer": "1", "shape": "O1-C2-C3-C4 102°; C2-C3-C4-C5 -51°; O1-C2-C9-C10 179°", "delta_e_kj_per_mol": 0.0}
{"conformer": "2", "shape": "O1-C2-C3-C4 -104°; C2-C3-C4-C5 -125°; O1-C2-C9-C10 -180°", "delta_e_kj_per_mol": 0.9}
{"conformer": "3", "shape": "O1-C2-C3-C4 -90°; C2-C3-C4-C5 80°; O1-C2-C9-C10 -177°", "delta_e_kj_per_mol": 1.9}
{"conformer": "4", "shape": "O1-C2-C3-C4 101°; C2-C3-C4-C5 -42°; O1-C2-C9-C10 2°", "delta_e_kj_per_mol": 3.5}
{"conformer": "5", "shape": "O1-C2-C3-C4 -9°; C2-C3-C4-C5 87°; O1-C2-C9-C10 178°", "delta_e_kj_per_mol": 5.0}